**Computed electron affinities of radicals (gas phase, 298.15 K, machine-learned potential, ±0.5 kcal/mol)**

| radical | anion | electron affinity (kcal/mol) |
| --- | --- | --- |
| [C]#CC1CCSCS1 | [C-]#CC1CCSCS1 | 78.2 |